Enthalpies of isomers (computed, gas phase, 298.15 K, from a machine-learned potential, ±0.3 kcal/mol)

C13H27BClN2O5P

isomer,relative enthalpy (kcal/mol)
C[P@@](CCl)/C(=N/O)[C@@]1(B(O)O)[C@H](CO)[C@@H](CCO)N1C(C)(C)C,0.0
C[P@@](CCl)/C(=N\O)[C@@]1(B(O)O)[C@@H](CO)[C@@H](CCO)N1C(C)(C)C,2.6
C[P@@](CCl)/C(=N/O)[C@]1(B(O)O)[C@H](CO)[C@H](CCO)N1C(C)(C)C,4.8
C[P@@](CCl)/C(=N/O)[C@@]1(B(O)O)[C@@H](CO)[C@H](CCO)N1C(C)(C)C,6.0

C12H22

isomer,relative enthalpy (kcal/mol)
C[C@@H]1CC[C@H]2CCCCC[C@@H]2C1,0.0
CC(C)(C)[C@H]1C[C@H]2CCC[C@H]2C1,0.7
C=C(C)[C@H]1CC[C@H](C(C)C)CC1,12.2
C=C[C@H]1CC[C@H](C(C)(C)C)CC1,13.5
C=C[C@@H]1CCCC[C@@H]1C(C)(C)C,16.5
C/C(=C\C(C)(C)C)C1CCCC1,18.8
CC(C)(C)[C@@H]1CC[C@@H](C2CC2)C1,23.8
CC(C)(C)[C@@H]1CCC[C@H]1C1CC1,24.3

C12H10N2O3

isomer,relative enthalpy (kcal/mol)
N#Cc1ccc([C@@H]2C(=O)NC(=O)[C@H]2CO)cc1,0.0
N#Cc1ccc([C@@H]2C(=O)NC(=O)[C@@H]2CO)cc1,2.1